# Proton affinities, computed (isolated molecules, 298.15 K, ±0.4 kcal/mol)

## CC(C)C1CC1O

ion formed,atom,proton affinity (kcal/mol)
CC(C)C1CC1[OH2+],O,186.9

## CC1CC1B(O)O

ion formed,atom,proton affinity (kcal/mol)
CC1CC1B(O)[OH2+],O,184.8

## CC1CC1CCO

ion formed,atom,proton affinity (kcal/mol)
CC1CC1CC[OH2+],O,195.6